A relaxed molecule, computed positions (Å). Atoms in no particular order

19
C6H10O3
C -0.703 -0.770 1.052
C -0.885 0.146 -0.175
H 0.013 0.941 -1.982
C -0.949 1.355 0.787
O 1.482 0.345 -0.687
H 3.222 -0.260 -1.618
C 2.270 -0.663 -1.279
H -1.663 2.144 0.562
H -2.363 0.256 2.046
H 0.042 1.785 0.921
H -1.213 -1.730 1.042
H -1.848 -0.022 -0.657
C 0.182 0.164 -1.231
H -0.834 0.541 2.895
O 0.223 -1.105 -1.852
C -1.287 0.364 1.923
H 0.356 -0.922 1.258
H 2.397 -1.495 -0.584
O 1.561 -1.074 -2.422

SMILES: C1CC([C@H]2OCOO2)C1